Effects of one substituent, calculated (isolated molecules, 298.15 K, ±0.5 kcal/mol)

Bond dissociation enthalpy

substituent: molecule, product, bond dissociation enthalpy (kcal/mol)
- vinyl: C=CCOC(=O)NCC#N, C=C[CH]OC(=O)NCC#N + [H], 83.7
- ethynyl: C#CCOC(=O)NCC#N, C#C[CH]OC(=O)NCC#N + [H], 87.6
- phenyl: N#CCNC(=O)OCc1ccccc1, N#CCNC(=O)O[CH]c1ccccc1 + [H], 88.5
- formyl: N#CCNC(=O)OCC=O, N#CCNC(=O)O[CH]C=O + [H], 88.9
- acetyl: CC(=O)COC(=O)NCC#N, CC(=O)[CH]OC(=O)NCC#N + [H], 90.5
- cyano: N#CCNC(=O)OCC#N, N#C[CH]OC(=O)NCC#N + [H], 90.8
- carboxy: N#CCNC(=O)OCC(=O)O, N#CCNC(=O)O[CH]C(=O)O + [H], 93.1
- methoxycarbonyl: COC(=O)COC(=O)NCC#N, COC(=O)[CH]OC(=O)NCC#N + [H], 93.4
- carbamoyl: N#CCNC(=O)OCC(N)=O, N#CCNC(=O)O[CH]C(N)=O + [H], 93.8
- methylthio: CSCOC(=O)NCC#N, CS[CH]OC(=O)NCC#N + [H], 95.3
- dimethylamino: CN(C)COC(=O)NCC#N, CN(C)[CH]OC(=O)NCC#N + [H], 97.2
- cyclopropyl: N#CCNC(=O)OCC1CC1, N#CCNC(=O)O[CH]C1CC1 + [H], 97.3
- mercapto: N#CCNC(=O)OCS, N#CCNC(=O)O[CH]S + [H], 97.5
- amino: N#CCNC(=O)OCN, N#CCNC(=O)O[CH]N + [H], 97.5
- methyl: CCOC(=O)NCC#N, C[CH]OC(=O)NCC#N + [H], 98.3
- hydroxy: N#CCNC(=O)OCO, N#CCNC(=O)O[CH]O + [H], 98.6
- ethyl: CCCOC(=O)NCC#N, CC[CH]OC(=O)NCC#N + [H], 98.6
- isopropyl: CC(C)COC(=O)NCC#N, CC(C)[CH]OC(=O)NCC#N + [H], 99.1
- chloro: N#CCNC(=O)OCCl, N#CCNC(=O)O[CH]Cl + [H], 99.1
- tert-butyl: CC(C)(C)COC(=O)NCC#N, CC(C)(C)[CH]OC(=O)NCC#N + [H], 99.2
- methoxy: COCOC(=O)NCC#N, CO[CH]OC(=O)NCC#N + [H], 99.2
- aminomethyl: N#CCNC(=O)OCCN, N#CCNC(=O)O[CH]CN + [H], 99.5
- H: COC(=O)NCC#N, [CH2]OC(=O)NCC#N + [H], 99.8
- hydroxymethyl: N#CCNC(=O)OCCO, N#CCNC(=O)O[CH]CO + [H], 99.9
- bromo: N#CCNC(=O)OCBr, N#CCNC(=O)O[CH]Br + [H], 100.0
- benzyl: N#CCNC(=O)OCCc1ccccc1, N#CCNC(=O)O[CH]Cc1ccccc1 + [H], 100.1
- trifluoromethyl: N#CCNC(=O)OCC(F)(F)F, N#CCNC(=O)O[CH]C(F)(F)F + [H], 100.3
- methylsulfonyl: CS(=O)(=O)COC(=O)NCC#N, CS(=O)(=O)[CH]OC(=O)NCC#N + [H], 100.4
- nitro: N#CCNC(=O)OC[N+](=O)[O-], N#CCNC(=O)O[CH][N+](=O)[O-] + [H], 100.4
- acetamido: CC(=O)NCOC(=O)NCC#N, CC(=O)N[CH]OC(=O)NCC#N + [H], 101.2
- acetoxy: CC(=O)OCOC(=O)NCC#N, CC(=O)O[CH]OC(=O)NCC#N + [H], 101.7
- fluoro: N#CCNC(=O)OCF, N#CCNC(=O)O[CH]F + [H], 102.4

- methyl: CSCC(=O)Nc1cccc(C)c1, CSC[C]=O + Cc1cccc([NH])c1, 85.5
- tert-butyl: CSCC(=O)Nc1cccc(C(C)(C)C)c1, CSC[C]=O + CC(C)(C)c1cccc([NH])c1, 85.6
- aminomethyl: CSCC(=O)Nc1cccc(CN)c1, CSC[C]=O + [NH]c1cccc(CN)c1, 85.7
- H: CSCC(=O)Nc1ccccc1, CSC[C]=O + [NH]c1ccccc1, 85.7
- ethyl: CCc1cccc(NC(=O)CSC)c1, CCc1cccc([NH])c1 + CSC[C]=O, 85.8
- hydroxymethyl: CSCC(=O)Nc1cccc(CO)c1, CSC[C]=O + [NH]c1cccc(CO)c1, 85.8
- methoxy: COc1cccc(NC(=O)CSC)c1, COc1cccc([NH])c1 + CSC[C]=O, 85.8
- isopropyl: CSCC(=O)Nc1cccc(C(C)C)c1, CSC[C]=O + CC(C)c1cccc([NH])c1, 85.9
- vinyl: C=Cc1cccc(NC(=O)CSC)c1, C=Cc1cccc([NH])c1 + CSC[C]=O, 86.0
- acetoxy: CSCC(=O)Nc1cccc(OC(C)=O)c1, CSC[C]=O + CC(=O)Oc1cccc([NH])c1, 86.1
- phenyl: CSCC(=O)Nc1cccc(-c2ccccc2)c1, CSC[C]=O + [NH]c1cccc(-c2ccccc2)c1, 86.1
- methylthio: CSCC(=O)Nc1cccc(SC)c1, CSC[C]=O + CSc1cccc([NH])c1, 86.1
- cyclopropyl: CSCC(=O)Nc1cccc(C2CC2)c1, CSC[C]=O + [NH]c1cccc(C2CC2)c1, 86.1
- amino: CSCC(=O)Nc1cccc(N)c1, CSC[C]=O + [NH]c1cccc(N)c1, 86.1
- chloro: CSCC(=O)Nc1cccc(Cl)c1, CSC[C]=O + [NH]c1cccc(Cl)c1, 86.1
- bromo: CSCC(=O)Nc1cccc(Br)c1, CSC[C]=O + [NH]c1cccc(Br)c1, 86.2
- ethynyl: C#Cc1cccc(NC(=O)CSC)c1, C#Cc1cccc([NH])c1 + CSC[C]=O, 86.2
- hydroxy: CSCC(=O)Nc1cccc(O)c1, CSC[C]=O + [NH]c1cccc(O)c1, 86.2
- mercapto: CSCC(=O)Nc1cccc(S)c1, CSC[C]=O + [NH]c1cccc(S)c1, 86.3
- fluoro: CSCC(=O)Nc1cccc(F)c1, CSC[C]=O + [NH]c1cccc(F)c1, 86.3
- dimethylamino: CSCC(=O)Nc1cccc(N(C)C)c1, CSC[C]=O + CN(C)c1cccc([NH])c1, 86.4
- acetyl: CSCC(=O)Nc1cccc(C(C)=O)c1, CSC[C]=O + CC(=O)c1cccc([NH])c1, 86.4
- acetamido: CSCC(=O)Nc1cccc(NC(C)=O)c1, CSC[C]=O + CC(=O)Nc1cccc([NH])c1, 86.6
- methoxycarbonyl: COC(=O)c1cccc(NC(=O)CSC)c1, COC(=O)c1cccc([NH])c1 + CSC[C]=O, 86.6
- carbamoyl: CSCC(=O)Nc1cccc(C(N)=O)c1, CSC[C]=O + [NH]c1cccc(C(N)=O)c1, 86.6
- trifluoromethyl: CSCC(=O)Nc1cccc(C(F)(F)F)c1, CSC[C]=O + [NH]c1cccc(C(F)(F)F)c1, 86.7
- formyl: CSCC(=O)Nc1cccc(C=O)c1, CSC[C]=O + [NH]c1cccc(C=O)c1, 86.7
- carboxy: CSCC(=O)Nc1cccc(C(=O)O)c1, CSC[C]=O + [NH]c1cccc(C(=O)O)c1, 86.7
- cyano: CSCC(=O)Nc1cccc(C#N)c1, CSC[C]=O + N#Cc1cccc([NH])c1, 87.0
- methylsulfonyl: CSCC(=O)Nc1cccc(S(C)(=O)=O)c1, CSC[C]=O + CS(=O)(=O)c1cccc([NH])c1, 87.1
- nitro: CSCC(=O)Nc1cccc([N+](=O)[O-])c1, CSC[C]=O + [NH]c1cccc([N+](=O)[O-])c1, 87.2

Proton affinity

substituent: molecule, product, proton affinity (kcal/mol)
- nitro: O=[N+]([O-])c1ccc(O)nn1, O=[N+]([O-])c1ccc(O)[nH+]n1, 201.6
- cyano: N#Cc1ccc(O)nn1, N#Cc1ccc(O)[nH+]n1, 202.9
- trifluoromethyl: Oc1ccc(C(F)(F)F)nn1, Oc1ccc(C(F)(F)F)n[nH+]1, 206.5
- methylsulfonyl: CS(=O)(=O)c1ccc(O)nn1, CS(=O)(=O)c1ccc(O)[nH+]n1, 207.0
- carboxy: O=C(O)c1ccc(O)nn1, O=C(O)c1ccc(O)[nH+]n1, 208.1
- formyl: O=Cc1ccc(O)nn1, O=Cc1ccc(O)[nH+]n1, 209.0
- fluoro: Oc1ccc(F)nn1, Oc1ccc(F)n[nH+]1, 209.1
- chloro: Oc1ccc(Cl)nn1, Oc1ccc(Cl)n[nH+]1, 210.7
- bromo: Oc1ccc(Br)nn1, Oc1ccc(Br)n[nH+]1, 211.3
- carbamoyl: NC(=O)c1ccc(O)nn1, NC(=O)c1ccc(O)[nH+]n1, 211.3
- acetyl: CC(=O)c1ccc(O)nn1, CC(=O)c1ccc(O)[nH+]n1, 212.1
- methoxycarbonyl: COC(=O)c1ccc(O)nn1, COC(=O)c1ccc(O)[nH+]n1, 214.0
- ethynyl: C#Cc1ccc(O)nn1, C#Cc1ccc(O)[nH+]n1, 214.6
- H: Oc1cccnn1, Oc1cccn[nH+]1, 215.4
- acetoxy: CC(=O)Oc1ccc(O)nn1, CC(=O)Oc1ccc(O)[nH+]n1, 215.4
- hydroxy: Oc1ccc(O)nn1, Oc1ccc(O)[nH+]n1, 215.5
- mercapto: Oc1ccc(S)nn1, Oc1ccc(S)n[nH+]1, 215.7
- hydroxymethyl: OCc1ccc(O)nn1, OCc1ccc(O)[nH+]n1, 217.9
- vinyl: C=Cc1ccc(O)nn1, C=Cc1ccc(O)[nH+]n1, 218.7
- acetamido: CC(=O)Nc1ccc(O)nn1, CC(=O)Nc1ccc(O)[nH+]n1, 219.0
- methyl: Cc1ccc(O)nn1, Cc1ccc(O)[nH+]n1, 219.5
- methylthio: CSc1ccc(O)nn1, CSc1ccc(O)[nH+]n1, 219.5
- methoxy: COc1ccc(O)nn1, COc1ccc(O)[nH+]n1, 219.6
- ethyl: CCc1ccc(O)nn1, CCc1ccc(O)[nH+]n1, 220.3
- cyclopropyl: Oc1ccc(C2CC2)nn1, Oc1ccc(C2CC2)n[nH+]1, 220.5
- phenyl: Oc1ccc(-c2ccccc2)nn1, Oc1ccc(-c2ccccc2)n[nH+]1, 220.7
- isopropyl: CC(C)c1ccc(O)nn1, CC(C)c1ccc(O)[nH+]n1, 221.1
- aminomethyl: NCc1ccc(O)nn1, NCc1ccc(O)[nH+]n1, 221.3
- benzyl: Oc1ccc(Cc2ccccc2)nn1, Oc1ccc(Cc2ccccc2)n[nH+]1, 221.4
- tert-butyl: CC(C)(C)c1ccc(O)nn1, CC(C)(C)c1ccc(O)[nH+]n1, 221.9
- amino: Nc1ccc(O)nn1, Nc1ccc(O)[nH+]n1, 222.9
- dimethylamino: CN(C)c1ccc(O)nn1, CN(C)c1ccc(O)[nH+]n1, 227.5